**Computed geometry and vibrations of C=C[C@]1(F)Sc2nsnc2[C@@H]1[C@H](NO)[C@H](O)P(C)C, C10H15FN3O2PS2 (isolated molecules, Å, at the energy minimum)**

34
C10H15FN3O2PS2
S 1.619 1.430 -2.796
H 2.286 4.395 0.630
N 1.405 -2.214 -1.585
C 1.467 -0.904 -1.554
C 2.085 1.346 -1.016
P -1.960 -1.011 1.720
H -2.232 -3.408 1.439
C 2.602 3.456 0.200
C 1.504 -0.308 -2.846
H -3.390 0.070 0.054
C 1.716 2.649 -0.380
C 1.467 0.056 -0.409
C -2.872 -2.540 1.281
N 1.453 -1.143 -3.851
H -2.708 1.237 1.218
C 0.074 0.267 0.238
H 2.137 -0.278 0.384
C -0.739 -1.031 0.306
F 3.458 1.181 -0.949
C -3.140 0.245 1.100
O -1.368 -1.213 -0.962
N 0.163 0.860 1.567
H -3.213 -2.523 0.247
H -4.050 0.197 1.698
H -0.517 0.958 -0.369
H -1.044 -2.033 -1.340
H 0.725 1.703 1.535
H 3.648 3.195 0.254
H -3.733 -2.637 1.942
H 0.249 -0.408 2.954
O 0.937 -0.010 2.404
H -0.068 -1.870 0.512
H 0.672 2.927 -0.449
S 1.370 -2.640 -3.175

Vibrational wavenumbers, cm⁻¹: 26, 47, 53, 72, 84, 97, 130, 144, 161, 179, 181, 188, 204, 216, 217, 251, 268, 274, 280, 286, 315, 332, 356, 387, 408, 430, 450, 487, 508, 519, 557, 569, 626, 660, 684, 707, 719, 735, 743, 769, 794, 808, 834, 859, 862, 882, 913, 946, 971, 974, 987, 1006, 1028, 1037, 1059, 1078, 1098, 1124, 1156, 1180, 1233, 1238, 1276, 1290, 1308, 1318, 1323, 1337, 1354, 1359, 1392, 1412, 1433, 1453, 1465, 1474, 1479, 1488, 1520, 1557, 1687, 3033, 3036, 3043, 3055, 3089, 3122, 3125, 3128, 3136, 3165, 3181, 3264, 3514, 3710, 3836
Zero-point energy: 668 kJ/mol
Entropy at 298.15 K (vibrations below 60 cm^-1 counted as 60): 614.0 J/(mol K)
Rotational constants (GHz): 0.379, 0.254, 0.179